# Calculated conformers (gas phase, atoms numbered as in the SMILES, hydrogens last, ±0.004 eV)

## C#CC/C(=C/C=C)C(=O)CC=C

conformer: shape, ΔE (eV)
1: C2-C3-C4-C5 -123°; C4-C5-C6-C7 180°; C3-C4-C8-O9 -153°; C4-C8-C10-C11 68°; C8-C10-C11-C12 -126°, 0.000
2: C2-C3-C4-C5 -120°; C4-C5-C6-C7 -180°; C3-C4-C8-O9 -153°; C4-C8-C10-C11 172°; C8-C10-C11-C12 -129°, 0.014
3: C2-C3-C4-C5 -120°; C4-C5-C6-C7 180°; C3-C4-C8-O9 -155°; C4-C8-C10-C11 178°; C8-C10-C11-C12 128°, 0.020
4: C2-C3-C4-C5 5°; C4-C5-C6-C7 180°; C3-C4-C8-O9 153°; C4-C8-C10-C11 -70°; C8-C10-C11-C12 127°, 0.020
5: C2-C3-C4-C5 4°; C4-C5-C6-C7 -180°; C3-C4-C8-O9 145°; C4-C8-C10-C11 -64°; C8-C10-C11-C12 -112°, 0.044

## C#CC/C(=C\C=C)C(=O)CC=C

1: C2-C3-C4-C5 73°; C4-C5-C6-C7 179°; C3-C4-C8-O9 0°; C4-C8-C10-C11 177°; C8-C10-C11-C12 -127°, 0.000
2: C2-C3-C4-C5 -72°; C4-C5-C6-C7 -177°; C3-C4-C8-O9 7°; C4-C8-C10-C11 -86°; C8-C10-C11-C12 127°, 0.001
3: C2-C3-C4-C5 73°; C4-C5-C6-C7 179°; C3-C4-C8-O9 -3°; C4-C8-C10-C11 -173°; C8-C10-C11-C12 128°, 0.002
4: C2-C3-C4-C5 75°; C4-C5-C6-C7 -180°; C3-C4-C8-O9 0°; C4-C8-C10-C11 -77°; C8-C10-C11-C12 130°, 0.004